# Conformers of C=CC=C=CCc1ccco1 (computed, gas phase, atoms numbered as in the SMILES, hydrogens last, from a machine-learned potential, ±0.004 eV)

conformer: shape | relative energy (eV)
1: C1-C2-C3-C4 -180°; C4-C5-C6-C7 119°; C5-C6-C7-C8 111° | 0.000
2: C1-C2-C3-C4 180°; C4-C5-C6-C7 122°; C5-C6-C7-C8 -112° | 0.000
3: C1-C2-C3-C4 179°; C4-C5-C6-C7 121°; C5-C6-C7-C8 -113° | 0.002
4: C1-C2-C3-C4 179°; C4-C5-C6-C7 -123°; C5-C6-C7-C8 -114° | 0.005